Calculated reaction thermochemistry (isolated molecules, 298.15 K, ±0.6 kcal/mol)

reaction: type, heat of reaction (kcal/mol)
- C#Cc1c(Br)csc1Cl + hydrogen chloride (Cl) -> C#Cc1cscc1Br + chlorine (ClCl): reverse of the chlorination of the aromatic ring, 24.7
- C#Cc1cscc1Cl + hydrogen bromide (Br) -> C#Cc1cscc1Br + hydrogen chloride (Cl): reverse of the exchange of bromine for chlorine, -1.5
- C#Cc1csc([N+](=O)[O-])c1Br + water (O) -> C#Cc1cscc1Br + nitric acid (O[N+](=O)[O-]): reverse of the nitration of the aromatic ring with nitric acid, 21.6
- acetylene (C#C) + Cc1cscc1Br -> C#Cc1cscc1Br + methane (C): reverse of the exchange of groups with methane, -6.0
- C#Cc1c(Br)csc1[N+](=O)[O-] + water (O) -> C#Cc1cscc1Br + nitric acid (O[N+](=O)[O-]): reverse of the nitration of the aromatic ring with nitric acid, 22.5
- C=Cc1cscc1Br -> C#Cc1cscc1Br + hydrogen ([H][H]): reverse of the hydrogenation of the C#C bond to C=C, 41.4
- C#Cc1csc(Cl)c1Br + hydrogen chloride (Cl) -> C#Cc1cscc1Br + chlorine (ClCl): reverse of the chlorination of the aromatic ring, 24.4